Bonds broken and formed (computed, gas phase, 298.15 K, bond dissociation enthalpies in kJ/mol, machine-learned potential, ±2 kJ/mol):

C#CCC(=O)CS + CCl (chloromethane) → C#CCC (ethylacetylene) + O=C(Cl)CS
Broken: C-C in C#CCC(=O)CS 301, C-Cl in CCl (chloromethane) 350
Formed: C-C in C#CCC (ethylacetylene) 330, C-Cl in O=C(Cl)CS 347
ΔH = 651 - 677 = -26 kJ/mol